**Calculated geometry and vibrations (isolated molecules, Å, at the energy minimum)**

C[P@](c1cnn[nH]1)[C@@H](Br)C#N, C5H6BrN4P

Frequencies (harmonic, cm-1): 49, 60, 95, 134, 142, 165, 177, 194, 255, 293, 343, 442, 464, 514, 631, 652, 690, 711, 736, 750, 872, 899, 922, 985, 990, 1044, 1095, 1116, 1136, 1203, 1252, 1269, 1332, 1344, 1425, 1469, 1476, 1549, 2271, 3041, 3124, 3134, 3140, 3276, 3609
Zero-point energy: 301.9 kJ/mol
Entropy at 298.15 K (vibrations below 60 cm^-1 counted as 60): 454.5 J/(mol K)
Rotational constants (GHz): 1.625, 0.378, 0.349

17
C[P@](c1cnn[nH]1)[C@@H](Br)C#N C5H6BrN4P
H 2.3554 -1.0704 0.3769
H 0.8544 1.9746 -2.4635
C 1.3336 -1.4310 0.4844
P 0.3792 -0.8037 -0.9471
H -0.2878 1.2012 1.4727
C -1.3502 -1.3017 -0.4155
N 0.4498 3.1826 -0.7559
C 0.2985 0.9604 -0.5742
N 0.1075 2.9219 0.4753
Br -1.5261 -3.2275 -0.6344
H 1.3470 -2.5188 0.4447
C 0.5733 2.0090 -1.4265
H 0.9390 -1.1105 1.4477
N 0.0224 1.5955 0.5979
C -1.6503 -0.9420 0.9560
H -2.0704 -0.8486 -1.0913
N -1.7752 -0.5909 2.0529

C[P@](c1cnncc1Cl)[C@H](CC(=O)[C@H]1CC[C@H]1S)NO, C12H17ClN3O2PS

Frequencies (harmonic, cm-1): 17, 31, 42, 54, 66, 74, 118, 128, 135, 150, 157, 162, 190, 216, 240, 249, 253, 263, 275, 288, 349, 356, 364, 375, 396, 416, 420, 446, 476, 520, 536, 584, 637, 679, 708, 724, 731, 766, 771, 777, 828, 841, 859, 889, 891, 902, 920, 931, 936, 948, 953, 992, 1010, 1024, 1048, 1070, 1089, 1094, 1101, 1105, 1143, 1171, 1175, 1212, 1218, 1245, 1253, 1255, 1268, 1277, 1281, 1312, 1318, 1321, 1331, 1354, 1379, 1404, 1466, 1474, 1479, 1479, 1487, 1496, 1520, 1541, 1581, 1741, 2694, 3028, 3033, 3068, 3079, 3084, 3084, 3122, 3122, 3130, 3133, 3137, 3152, 3200, 3202, 3430, 3794
Zero-point energy: 749.1 kJ/mol
Entropy at 298.15 K (vibrations below 60 cm^-1 counted as 60): 630.9 J/(mol K)
Rotational constants (GHz): 0.471, 0.146, 0.141

37
C[P@](c1cnncc1Cl)[C@H](CC(=O)[C@H]1CC[C@H]1S)NO C12H17ClN3O2PS
N -0.3925 -1.1425 0.0420
C 1.8132 -3.3370 1.1085
C 0.4455 -0.0705 0.5646
O -1.5692 -1.2640 0.8518
H 1.1719 0.1392 -0.2277
H 2.1934 -5.3168 0.3439
C -2.3783 1.5065 -0.5781
P 1.3782 -0.7166 2.0537
H -1.4613 -2.1379 1.2388
H 0.4395 1.9552 1.2998
O -0.2814 2.5265 -1.0566
H 2.2618 1.4191 2.7312
C 2.2904 -2.0412 1.1735
N 3.6972 -4.0332 -0.1902
N 4.1920 -2.7979 -0.1365
H 3.9933 -0.8874 0.5055
H -4.2386 2.6686 -0.5216
C 3.5155 -1.8569 0.5139
H -3.9446 2.6714 -3.0146
C 2.6724 0.5838 2.1667
H -0.7421 -0.8805 -0.8777
H -0.5139 1.1948 -3.0000
C 2.5463 -4.2976 0.4142
H 3.5216 0.1963 2.7283
H 3.0152 0.9519 1.1994
H -2.7660 0.8250 0.1739
S -1.4445 0.2333 -3.0606
C -3.2154 2.7895 -0.8692
H -2.8049 3.7209 -0.4886
C -2.6675 1.0897 -2.0555
C -0.2863 1.2315 0.9302
C -0.9326 1.8292 -0.3015
H -2.2270 3.0893 -2.7944
H -1.0252 1.0220 1.7018
C -3.0687 2.5374 -2.3849
Cl 0.3485 -3.8333 1.8763
H -3.5358 0.4317 -2.0602

C[P@](c1cnncc1Cl)[C@H](CC(=O)[C@@H]1CC[C@H]1S)NO, C12H17ClN3O2PS

Frequencies (harmonic, cm-1): 22, 30, 42, 55, 64, 76, 87, 123, 134, 142, 150, 167, 184, 193, 230, 241, 256, 266, 290, 300, 308, 320, 345, 365, 370, 418, 431, 454, 468, 480, 515, 542, 562, 672, 692, 718, 738, 760, 768, 782, 818, 871, 883, 903, 912, 922, 930, 935, 937, 954, 956, 991, 1001, 1028, 1046, 1049, 1081, 1099, 1108, 1150, 1172, 1177, 1178, 1195, 1218, 1227, 1250, 1263, 1271, 1279, 1285, 1305, 1316, 1326, 1332, 1363, 1388, 1418, 1450, 1471, 1478, 1488, 1491, 1496, 1508, 1540, 1580, 1763, 2690, 3026, 3036, 3039, 3060, 3066, 3080, 3083, 3091, 3127, 3130, 3136, 3150, 3201, 3204, 3460, 3831
Zero-point energy: 747.5 kJ/mol
Entropy at 298.15 K (vibrations below 60 cm^-1 counted as 60): 637.2 J/(mol K)
Rotational constants (GHz): 0.317, 0.236, 0.193

37
C[P@](c1cnncc1Cl)[C@H](CC(=O)[C@@H]1CC[C@H]1S)NO C12H17ClN3O2PS
H -2.5076 2.0634 -2.7581
S -0.2563 -1.9663 -2.4781
H 2.7422 -2.5626 1.1496
C -2.5612 -0.2031 -2.8043
C -2.1300 -0.9093 2.8076
H 3.6233 3.1643 0.0406
O 2.9559 3.0722 0.7241
P 1.8648 -0.4825 2.0027
C -0.9432 0.7803 -1.7719
O -1.0866 1.4472 0.5040
H -3.5147 -0.7142 -2.7047
H 1.4897 0.2168 -0.8926
H 1.4949 1.9615 -0.8719
N -2.5312 -1.8899 2.0071
H 1.0204 1.7613 1.6923
H 3.3643 1.7012 2.0384
C -1.4023 -0.7001 -1.9229
H 3.5784 -1.1569 0.4916
C 2.5976 -1.5701 0.7245
C 1.6841 1.1386 1.0845
H -0.2396 1.0222 -2.5708
H 0.2678 -2.6125 0.5477
C -0.8175 -0.4479 2.8468
N 3.0494 1.6765 1.0722
C 0.1222 -1.0223 2.0085
H -1.7895 -1.0644 -0.9709
H -2.9813 1.2745 -1.2335
C -0.3782 -2.0717 1.2250
H -2.2654 -0.1789 -3.8527
Cl -0.4176 0.8317 3.9228
N -1.6427 -2.4859 1.2141
C -2.3839 1.1803 -2.1378
C -0.3740 1.1439 -0.4295
H -2.8889 -0.4669 3.4371
H 2.0237 -1.6564 -0.1971
C 1.1335 1.0814 -0.3288
H 0.0998 -1.3552 -3.6154

C[P@](c1cnncc1Cl)[C@H](CC(=O)[C@@H]1CC[C@@H]1S)NO, C12H17ClN3O2PS

Frequencies (harmonic, cm-1): 19, 26, 32, 53, 60, 81, 98, 115, 137, 151, 156, 159, 213, 222, 235, 247, 258, 270, 275, 297, 317, 343, 350, 361, 388, 412, 421, 450, 476, 505, 537, 558, 645, 668, 706, 728, 733, 756, 767, 778, 844, 854, 869, 881, 899, 900, 911, 921, 933, 939, 953, 997, 1010, 1024, 1039, 1065, 1083, 1094, 1100, 1114, 1135, 1171, 1174, 1196, 1201, 1229, 1250, 1252, 1267, 1273, 1281, 1318, 1323, 1330, 1340, 1371, 1373, 1409, 1444, 1467, 1476, 1487, 1488, 1502, 1506, 1541, 1580, 1748, 2716, 3032, 3037, 3047, 3072, 3073, 3086, 3090, 3092, 3120, 3130, 3133, 3152, 3200, 3203, 3497, 3798
Zero-point energy: 747.9 kJ/mol
Entropy at 298.15 K (vibrations below 60 cm^-1 counted as 60): 634.8 J/(mol K)
Rotational constants (GHz): 0.551, 0.120, 0.113

37
C[P@](c1cnncc1Cl)[C@H](CC(=O)[C@@H]1CC[C@@H]1S)NO C12H17ClN3O2PS
O 0.0262 1.0675 -1.9159
C 2.2197 3.2157 -2.3646
C 2.6433 2.4894 -1.0681
H 0.4370 1.4838 -4.0981
C 1.0512 0.6276 -1.4306
C -3.0165 -2.5993 1.4731
H 3.6978 2.6296 -0.8413
N -0.8475 0.7576 0.8798
H 1.1516 3.4179 -2.3729
H -1.0233 1.3614 0.0837
H 0.9293 -3.4133 0.4801
H 2.0489 2.6600 -0.1728
O 0.2224 1.4217 1.5714
H 3.1604 0.3490 -1.6304
S 1.6642 1.4457 -4.6273
C -4.0037 -1.0030 3.3122
H 1.2967 -1.3636 -0.7785
N -4.3211 -2.6289 1.7262
C -2.6304 -0.9517 3.0790
C 1.0188 -0.4069 -0.3257
Cl -1.6860 0.1264 4.0412
C 2.5369 1.9170 -3.1292
H 2.7685 4.1081 -2.6528
H -0.7024 -3.2670 -0.1930
C -0.1227 -3.2849 0.7302
P -0.2851 -1.7570 1.7399
H 3.5879 1.9149 -3.4194
C -2.0802 -1.7706 2.1104
H -1.0956 -0.8297 -0.3745
H 1.7941 -0.1654 0.4031
N -4.8207 -1.8145 2.6538
H -2.7035 -3.2930 0.7057
H -4.4608 -0.3672 4.0572
C -0.3444 -0.5074 0.3518
H -0.4228 -4.1453 1.3270
H -0.1053 1.4501 2.4750
C 2.4170 1.1254 -1.8056